# Computed conformers (gas phase, atoms numbered as in the SMILES, hydrogens last, machine-learned potential, ±0.004 eV)

## N[C@@H]1[C@@H](F)[C@@H]1/C=C/Oc1cc(COc2ccncc2)ccn1

conformer  shape                                                                                              energy above the lowest (eV)
1          H23-N1-C2-C3 148°; C3-C5-C6-C7 145°; C6-C7-O8-C9 -176°; C7-O8-C9-C10 -177°; C10-C11-C12-O13 17°    0.000
2          H23-N1-C2-C3 -89°; C3-C5-C6-C7 142°; C6-C7-O8-C9 162°; C7-O8-C9-C10 175°; C10-C11-C12-O13 13°      0.008
3          H23-N1-C2-C3 -90°; C3-C5-C6-C7 145°; C6-C7-O8-C9 -179°; C7-O8-C9-C10 -180°; C10-C11-C12-O13 -153°  0.027
4          H23-N1-C2-C3 38°; C3-C5-C6-C7 -2°; C6-C7-O8-C9 140°; C7-O8-C9-C10 172°; C10-C11-C12-O13 -7°        0.108
5          H23-N1-C2-C3 -91°; C3-C5-C6-C7 4°; C6-C7-O8-C9 -177°; C7-O8-C9-C10 -175°; C10-C11-C12-O13 145°     0.114

## N[C@@H]1[C@@H](F)[C@H]1/C=C\Oc1cc(COc2ccncc2)ccn1

conformer  shape                                                                                              energy above the lowest (eV)
1          H23-N1-C2-C3 -90°; C3-C5-C6-C7 -154°; C6-C7-O8-C9 176°; C7-O8-C9-C10 179°; C10-C11-C12-O13 16°     0.000
2          H23-N1-C2-C3 150°; C3-C5-C6-C7 -152°; C6-C7-O8-C9 -178°; C7-O8-C9-C10 -180°; C10-C11-C12-O13 3°    0.018
3          H23-N1-C2-C3 -89°; C3-C5-C6-C7 -153°; C6-C7-O8-C9 178°; C7-O8-C9-C10 180°; C10-C11-C12-O13 150°    0.030
4          H23-N1-C2-C3 -90°; C3-C5-C6-C7 -153°; C6-C7-O8-C9 -178°; C7-O8-C9-C10 -178°; C10-C11-C12-O13 164°  0.032
5          H23-N1-C2-C3 152°; C3-C5-C6-C7 -150°; C6-C7-O8-C9 174°; C7-O8-C9-C10 179°; C10-C11-C12-O13 129°    0.036

## N[C@@H]1[C@@H](F)C[C@]1(N)O

conformer  shape                                                    energy above the lowest (eV)
1          H9-N1-C2-C3 -97°; C5-C6-N7-H15 -79°; C5-C6-O8-H17 -156°  0.000
2          H9-N1-C2-C3 -83°; C5-C6-N7-H15 60°; C5-C6-O8-H17 -173°   0.041
3          H9-N1-C2-C3 -70°; C5-C6-N7-H15 173°; C5-C6-O8-H17 67°    0.083
4          H9-N1-C2-C3 -94°; C5-C6-N7-H15 155°; C5-C6-O8-H17 93°    0.135

## N[C@@H]1[C@H](F)C[C@@]1(N)O

conformer  shape                                                   energy above the lowest (eV)
1          H9-N1-C2-C3 22°; C5-C6-N7-H15 -31°; C5-C6-O8-H17 -97°   0.000
2          H9-N1-C2-C3 -42°; C5-C6-N7-H15 57°; C5-C6-O8-H17 -179°  0.040
3          H9-N1-C2-C3 -50°; C5-C6-N7-H15 -57°; C5-C6-O8-H17 -78°  0.054
4          H9-N1-C2-C3 38°; C5-C6-N7-H15 74°; C5-C6-O8-H17 54°     0.095

## N[C@@H]1[C@@H](F)C[C@H]1NO

conformer  shape                                                   energy above the lowest (eV)
1          H9-N1-C2-C3 39°; C5-C6-N7-O8 62°; C6-N7-O8-H17 -125°    0.000
2          H9-N1-C2-C3 -78°; C5-C6-N7-O8 -86°; C6-N7-O8-H17 125°   0.017
3          H9-N1-C2-C3 166°; C5-C6-N7-O8 163°; C6-N7-O8-H17 125°   0.017
4          H9-N1-C2-C3 166°; C5-C6-N7-O8 40°; C6-N7-O8-H17 126°    0.033
5          H9-N1-C2-C3 -76°; C5-C6-N7-O8 -66°; C6-N7-O8-H17 -125°  0.056

## N[C@@H]1[C@H](F)C[C@@H]1NO

conformer  shape                                                                                 energy above the lowest (eV)
1          H9-N1-C2-C3 -56°; C5-C6-N7-O8 -166°; C6-N7-O8-H17 -127°                               0.000
2          H9-N1-C2-C3 -85°; C5-C6-N7-O8 179°; C6-N7-O8-H17 79°; hydrogen bond O8-H···N1 2.16 Å  0.070
3          H9-N1-C2-C3 -52°; C5-C6-N7-O8 62°; C6-N7-O8-H17 125°                                  0.090
4          H9-N1-C2-C3 36°; C5-C6-N7-O8 83°; C6-N7-O8-H17 -127°                                  0.113
5          H9-N1-C2-C3 155°; C5-C6-N7-O8 -165°; C6-N7-O8-H17 -126°                               0.140